Conformers (calculated, gas phase, atoms numbered as in the SMILES, hydrogens last, ±0.4 kJ/mol)

**C(#Cc1cccc2c1CCN2)c1ncon1**

conformer  shape                    energy above the lowest (kJ/mol)
1          differs in other angles  0.0
2          differs in other angles  0.1

**C(#Cc1cccc2c1CCSC2)c1ccccc1**

conformer  shape                    energy above the lowest (kJ/mol)
1          differs in other angles  0.0
2          differs in other angles  1.8

**C(#Cc1ccccc1)CO[C@@H]1COC[C@@H]2COCS[C@H]21**

conformer  shape                                    energy above the lowest (kJ/mol)
1          C1-C9-O10-C11 -64°; C9-O10-C11-C12 -87°  0.0
2          C1-C9-O10-C11 -67°; C9-O10-C11-C12 -88°  0.4
3          C1-C9-O10-C11 61°; C9-O10-C11-C12 -102°  2.1
4          C1-C9-O10-C11 58°; C9-O10-C11-C12 -173°  2.2
5          C1-C9-O10-C11 60°; C9-O10-C11-C12 -103°  2.7

**C(#Cc1ccccc1)CO[C@@H]1COC[C@H]2COCS[C@@H]21**

conformer  shape                                                                                                                                                  energy above the lowest (kJ/mol)
1          C1-C9-O10-C11 -63°; C9-O10-C11-C12 -79°; O10 on C11 axial; C16 on C15 equatorial; S19 on C20 equatorial; C14 on C15 equatorial; C11 on C20 equatorial  0.0
2          C1-C9-O10-C11 64°; C9-O10-C11-C12 -115°; O10 on C11 axial; C16 on C15 equatorial; S19 on C20 equatorial; C14 on C15 equatorial; C11 on C20 equatorial  1.0
3          C1-C9-O10-C11 67°; C9-O10-C11-C12 -125°; O10 on C11 axial; C16 on C15 equatorial; S19 on C20 equatorial; C14 on C15 equatorial; C11 on C20 equatorial  1.0
4          C1-C9-O10-C11 63°; C9-O10-C11-C12 -137°; O10 on C11 axial; C16 on C15 equatorial; S19 on C20 equatorial; C14 on C15 equatorial; C11 on C20 equatorial  1.2
5          C1-C9-O10-C11 177°; C9-O10-C11-C12 -80°; O10 on C11 axial; C16 on C15 equatorial; S19 on C20 equatorial; C14 on C15 equatorial; C11 on C20 equatorial  8.3

**C(#Cc1ccccc1)CO[C@@H]1COC[C@H]2COCS[C@H]21**

conformer  shape                                                                                                                                               energy above the lowest (kJ/mol)
1          C1-C9-O10-C11 60°; C9-O10-C11-C12 -131°; O10 on C11 equatorial; C16 on C15 axial; S19 on C20 equatorial; C14 on C15 equatorial; C11 on C20 axial    0.0
2          C1-C9-O10-C11 -53°; C9-O10-C11-C12 -51°; O10 on C11 axial; C16 on C15 equatorial; S19 on C20 axial; C14 on C15 axial; C11 on C20 equatorial         0.6
3          C1-C9-O10-C11 55°; C9-O10-C11-C12 -137°; O10 on C11 equatorial; C16 on C15 axial; S19 on C20 equatorial; C14 on C15 equatorial; C11 on C20 axial    0.8
4          C1-C9-O10-C11 71°; C9-O10-C11-C12 -149°; O10 on C11 axial; C16 on C15 equatorial; S19 on C20 axial; C14 on C15 axial; C11 on C20 equatorial         5.4
5          C1-C9-O10-C11 -178°; C9-O10-C11-C12 -129°; O10 on C11 equatorial; C16 on C15 axial; S19 on C20 equatorial; C14 on C15 equatorial; C11 on C20 axial  9.0

**C(#Cc1ccccc1)S[C@@H]1CCCCO1**

conformer  shape                                      energy above the lowest (kJ/mol)
1          C1-S9-C10-C11 -175°; S9 on C10 axial       0.0
2          C1-S9-C10-C11 -58°; S9 on C10 axial        4.0
3          C1-S9-C10-C11 54°; S9 on C10 equatorial    5.3
4          C1-S9-C10-C11 -170°; S9 on C10 equatorial  5.7
5          C1-S9-C10-C11 -66°; S9 on C10 equatorial   7.7